Bond strengths of NS(=O)(=O)C1CCSCCC(C(=O)c2cccc3ncccc23)C1 (calculated, isolated molecules, 298.15 K, ±3 kJ/mol):

bond: radicals formed; bond dissociation enthalpy (kJ/mol)
C-H: NS(=O)(=O)C1CCSCCC(C(=O)c2cc[c]c3ncccc23)C1 + [H] (hydrogen atom); 481
C-H: NS(=O)(=O)C1CCSCCC(C(=O)c2cccc3nc[c]cc23)C1 + [H] (hydrogen atom); 473
C-H: NS(=O)(=O)C1CCSCCC(C(=O)c2c[c]cc3ncccc23)C1 + [H] (hydrogen atom); 473
C-H: NS(=O)(=O)C1CCSCCC(C(=O)c2[c]ccc3ncccc23)C1 + [H] (hydrogen atom); 466
C-H: NS(=O)(=O)C1CCSCCC(C(=O)c2cccc3ncc[c]c23)C1 + [H] (hydrogen atom); 466
N-H: [NH]S(=O)(=O)C1CCSCCC(C(=O)c2cccc3ncccc23)C1 + [H] (hydrogen atom); 445
C-H: NS(=O)(=O)C1CCSCCC(C(=O)c2cccc3n[c]ccc23)C1 + [H] (hydrogen atom); 445
C-C: NS(=O)(=O)C1CCSCCC([C]=O)C1 + [c]1cccc2ncccc12; 403
C-H: NS(=O)(=O)C1[CH]C(C(=O)c2cccc3ncccc23)CCSCC1 + [H] (hydrogen atom); 402
C-H: NS(=O)(=O)C1[CH]CSCCC(C(=O)c2cccc3ncccc23)C1 + [H] (hydrogen atom); 400
C-H: NS(=O)(=O)C1CCSC[CH]C(C(=O)c2cccc3ncccc23)C1 + [H] (hydrogen atom); 398
C-H: NS(=O)(=O)C1CCS[CH]CC(C(=O)c2cccc3ncccc23)C1 + [H] (hydrogen atom); 392
C-H: NS(=O)(=O)[C]1CCSCCC(C(=O)c2cccc3ncccc23)C1 + [H] (hydrogen atom); 383
C-H: NS(=O)(=O)C1C[CH]SCCC(C(=O)c2cccc3ncccc23)C1 + [H] (hydrogen atom); 380
C-H: NS(=O)(=O)C1CCSCC[C](C(=O)c2cccc3ncccc23)C1 + [H] (hydrogen atom); 371
N-S: [NH2] (amino radical) + O=C(c1cccc2ncccc12)C1CCSCCC([S](=O)=O)C1; 326
C-C: NS(=O)(=O)C1C[CH]CCSCC1 + O=[C]c1cccc2ncccc12; 323
C-S: N[S](=O)=O + O=C(c1cccc2ncccc12)C1C[CH]CCSCC1; 296